Electron affinities of radicals, computed (isolated molecules, 298.15 K, ±0.6 kcal/mol)

radical: anion, electron affinity (kcal/mol)
C[N]c1cc[nH]c1: C[N-]c1cc[nH]c1, 18.5
CNC1=C[N]C=C1: CNc1cc[n-]c1, 36.7
C[N]c1ccc(C(=O)NC2CNC2)c(N(C)c2cncnn2)c1: C[N-]c1ccc(C(=O)NC2CNC2)c(N(C)c2cncnn2)c1, 61.1
CNc1ccc(C(=O)[N]C2CNC2)c(N(C)c2cncnn2)c1: CNc1ccc(C(=O)[N-]C2CNC2)c(N(C)c2cncnn2)c1, 74.0
CNc1ccc(C(=O)NC2C[N]C2)c(N(C)c2cncnn2)c1: CNc1ccc(C(=O)NC2C[N-]C2)c(N(C)c2cncnn2)c1, 25.5
C[N]c1ccc(C(=O)c2ccnnn2)c(C(F)(F)F)c1: C[N-]c1ccc(C(=O)c2ccnnn2)c(C(F)(F)F)c1, 68.5
C[N]c1ccc(C(C)C)cc1: C[N-]c1ccc(C(C)C)cc1, 35.7
C[N]c1ccc(C)c(CCC2CCCC(CN)C2O)c1N: C[N-]c1ccc(C)c(CCC2CCCC(CN)C2O)c1N, 34.2
CNc1ccc(C)c(CCC2CCCC(CN)C2[O])c1N: CNc1ccc(C)c(CCC2CCCC(CN)C2[O-])c1N, 58.5
CNc1ccc(C)c(CCC2CCCC(CN)C2O)c1[NH]: CNc1ccc(C)c(CCC2CCCC(CN)C2O)c1[NH-], 38.0
C[N]c1ccc(C)cc1: C[N-]c1ccc(C)cc1, 34.5
C[N]c1ccc(F)[nH]1: C[N-]c1ccc(F)[nH]1, 24.6
CNC1=CC=C(F)[N]1: CNc1ccc(F)[n-]1, 35.7
C[N]c1ccc(N)c(C#Cn2ncnn2)n1: C[N-]c1ccc(N)c(C#Cn2ncnn2)n1, 46.9
CNc1ccc([NH])c(C#Cn2ncnn2)n1: CNc1ccc([NH-])c(C#Cn2ncnn2)n1, 48.2
C[N]c1ccc(O)cc1: C[N-]c1ccc(O)cc1, 31.7
CNc1ccc([O])cc1: CNc1ccc([O-])cc1, 39.5
C[N]c1ccc(Sc2ccccc2)nc1: C[N-]c1ccc(Sc2ccccc2)nc1, 51.1
C[N]c1ccc([Si](C)(C)C)cc1C#CCl: C[N-]c1ccc([Si](C)(C)C)cc1C#CCl, 49.4
C[N]c1ccc2ccccc2c1: C[N-]c1ccc2ccccc2c1, 43.0